Conformers (calculated, gas phase, atoms numbered as in the SMILES, hydrogens last, ±0.4 kJ/mol)

CN(C)[C@@](N)(C(N)=O)c1cc(S(=O)(=O)CN)n[nH]1:

| conformer | shape | relative energy (kJ/mol) |
| --- | --- | --- |
| 1 | C1-N2-C4-N5 52°; N2-C4-N5-H25 67°; N2-C4-C6-N7 -43°; C4-C6-N7-H27 179°; N2-C4-C9-C10 69°; hydrogen bond N18-H···O8 2.03 Å | 0.00 |
| 2 | C1-N2-C4-N5 -58°; N2-C4-N5-H25 139°; N2-C4-C6-N7 40°; C4-C6-N7-H27 -176°; N2-C4-C9-C10 151°; hydrogen bond N5-H···O8 2.10 Å | 0.32 |
| 3 | C1-N2-C4-N5 -60°; N2-C4-N5-H25 -103°; N2-C4-C6-N7 42°; C4-C6-N7-H27 -177°; N2-C4-C9-C10 155°; hydrogen bond N5-H···O8 2.08 Å | 1.62 |
| 4 | C1-N2-C4-N5 -64°; N2-C4-N5-H25 -50°; N2-C4-C6-N7 -116°; C4-C6-N7-H27 12°; N2-C4-C9-C10 118°; hydrogen bond N18-H···O8 2.23 Å | 4.61 |
| 5 | C1-N2-C4-N5 -73°; N2-C4-N5-H25 -46°; N2-C4-C6-N7 81°; C4-C6-N7-H27 17°; N2-C4-C9-C10 156° | 6.91 |

CN(C)[C@@](N)(Oc1nc(N)n(C#C/C=N/O)n1)c1cc(N)nnn1:

| conformer | shape | relative energy (kJ/mol) |
| --- | --- | --- |
| 1 | C1-N2-C4-N5 -57°; N2-C4-N5-H31 -62°; N2-C4-O6-C7 179°; C4-O6-C7-N8 15°; N8-C9-N10-H33 -19°; hydrogen bond N5-H···N8 2.14 Å | 0.00 |
| 2 | C1-N2-C4-N5 -59°; N2-C4-N5-H31 -153°; N2-C4-O6-C7 -171°; C4-O6-C7-N8 -45°; N8-C9-N10-H33 -161° | 2.86 |
| 3 | C1-N2-C4-N5 -59°; N2-C4-N5-H31 -162°; N2-C4-O6-C7 174°; C4-O6-C7-N8 4°; N8-C9-N10-H33 -21° | 2.95 |
| 4 | C1-N2-C4-N5 63°; N2-C4-N5-H31 74°; N2-C4-O6-C7 171°; C4-O6-C7-N8 11°; N8-C9-N10-H33 -21° | 7.39 |
| 5 | C1-N2-C4-N5 -180°; N2-C4-N5-H31 58°; N2-C4-O6-C7 -54°; C4-O6-C7-N8 132°; N8-C9-N10-H33 156°; hydrogen bond N5-H···N17 2.20 Å | 12.37 |

CN(C)[C@@H](N)C(=O)c1cccs1:

| conformer | shape | relative energy (kJ/mol) |
| --- | --- | --- |
| 1 | C1-N2-C4-N5 68°; N2-C4-N5-H20 -116°; N2-C4-C6-O7 -133°; C4-C6-C8-C9 164°; hydrogen bond N5-H···O7 2.12 Å | 0.00 |
| 2 | C1-N2-C4-N5 -59°; N2-C4-N5-H20 109°; N2-C4-C6-O7 -121°; C4-C6-C8-C9 -4°; hydrogen bond N5-H···O7 2.16 Å | 2.26 |
| 3 | C1-N2-C4-N5 61°; N2-C4-N5-H20 -167°; N2-C4-C6-O7 131°; C4-C6-C8-C9 11° | 7.43 |
| 4 | C1-N2-C4-N5 -69°; N2-C4-N5-H20 -39°; N2-C4-C6-O7 -83°; C4-C6-C8-C9 9° | 8.48 |
| 5 | C1-N2-C4-N5 163°; N2-C4-N5-H20 81°; N2-C4-C6-O7 -81°; C4-C6-C8-C9 -170° | 11.69 |

CN(C)[C@@H](N)[C@@]1(Br)CC[C@@H](CO)[C@@](S)(C(F)(F)F)[C@H](S(C)(=O)=O)C1:

| conformer | shape | relative energy (kJ/mol) |
| --- | --- | --- |
| 1 | C1-N2-C4-N5 -53°; N2-C4-N5-H32 -50°; N2-C4-C6-Br7 -85°; C9-C10-C11-O12 80°; C10-C11-O12-H41 98° | 0.00 |
| 2 | C1-N2-C4-N5 70°; N2-C4-N5-H32 -67°; N2-C4-C6-Br7 -88°; C9-C10-C11-O12 -42°; C10-C11-O12-H41 -77° | 11.94 |
| 3 | C1-N2-C4-N5 -63°; N2-C4-N5-H32 50°; N2-C4-C6-Br7 35°; C9-C10-C11-O12 76°; C10-C11-O12-H41 94°; hydrogen bond N5-H···O22 2.07 Å | 14.51 |
| 4 | C1-N2-C4-N5 94°; N2-C4-N5-H32 -28°; N2-C4-C6-Br7 -71°; C9-C10-C11-O12 79°; C10-C11-O12-H41 99°; hydrogen bond N5-H···O23 2.11 Å | 14.73 |
| 5 | C1-N2-C4-N5 -28°; N2-C4-N5-H32 -65°; N2-C4-C6-Br7 166°; C9-C10-C11-O12 -39°; C10-C11-O12-H41 -78° | 26.65 |

CN(C)[C@@H](N)[C@@]1(Br)CC[C@H](CO)[C@@](S)(C(F)(F)F)[C@@H](S(C)(=O)=O)C1:

| conformer | shape | relative energy (kJ/mol) |
| --- | --- | --- |
| 1 | C1-N2-C4-N5 69°; N2-C4-N5-H32 -163°; N2-C4-C6-Br7 156°; C9-C10-C11-O12 -43°; C10-C11-O12-H41 -86° | 0.00 |
| 2 | C1-N2-C4-N5 70°; N2-C4-N5-H32 -61°; N2-C4-C6-Br7 -86°; C9-C10-C11-O12 67°; C10-C11-O12-H41 78° | 0.79 |
| 3 | C1-N2-C4-N5 69°; N2-C4-N5-H32 -66°; N2-C4-C6-Br7 152°; C9-C10-C11-O12 70°; C10-C11-O12-H41 -177° | 2.30 |
| 4 | C1-N2-C4-N5 70°; N2-C4-N5-H32 -164°; N2-C4-C6-Br7 156°; C9-C10-C11-O12 -51°; C10-C11-O12-H41 66° | 12.22 |
| 5 | C1-N2-C4-N5 103°; N2-C4-N5-H32 -61°; N2-C4-C6-Br7 -71°; C9-C10-C11-O12 56°; C10-C11-O12-H41 -86° | 14.07 |

CN(C)[C@@H](N)[C@@]1(Br)CC[C@H](CO)[C@@](S)(C(F)(F)F)[C@H](S(C)(=O)=O)C1:

| conformer | shape | relative energy (kJ/mol) |
| --- | --- | --- |
| 1 | C1-N2-C4-N5 -28°; N2-C4-N5-H32 -60°; N2-C4-C6-Br7 173°; C9-C10-C11-O12 70°; C10-C11-O12-H41 81° | 0.00 |
| 2 | C1-N2-C4-N5 70°; N2-C4-N5-H32 -49°; N2-C4-C6-Br7 -85°; C9-C10-C11-O12 74°; C10-C11-O12-H41 80° | 4.23 |
| 3 | C1-N2-C4-N5 69°; N2-C4-N5-H32 94°; N2-C4-C6-Br7 -85°; C9-C10-C11-O12 70°; C10-C11-O12-H41 78°; hydrogen bond N5-H···O23 2.30 Å | 7.29 |
| 4 | C1-N2-C4-N5 72°; N2-C4-N5-H32 78°; N2-C4-C6-Br7 162°; C9-C10-C11-O12 73°; C10-C11-O12-H41 -178° | 17.25 |
| 5 | C1-N2-C4-N5 63°; N2-C4-N5-H32 -70°; N2-C4-C6-Br7 36°; C9-C10-C11-O12 76°; C10-C11-O12-H41 80°; hydrogen bond N5-H···O23 2.06 Å | 19.00 |